Geometry and vibrations of COc1cnncc1OC[C@@H]1CC[C@H]1CC/C=N/O, C13H19N3O3, calculated (gas phase, Å, at the energy minimum)

38
C13H19N3O3
N -0.435 -4.116 -1.944
H 0.716 3.683 -0.281
C 2.109 1.233 0.257
H 3.784 1.421 1.770
N 0.707 -3.581 -2.332
H 2.965 -0.570 -0.552
C 2.001 -0.055 -0.524
H -1.202 3.047 -1.698
H -0.697 3.364 0.713
O -3.613 0.249 -0.601
C -0.664 2.278 -1.146
C -1.633 1.205 -0.770
H -2.501 -3.486 1.499
H 1.297 2.358 3.037
H 2.132 -2.143 -2.053
H -3.221 -2.311 0.355
H 2.161 3.336 1.829
H 0.084 1.854 -1.822
H -2.020 -4.087 -0.658
H -2.898 -1.836 2.034
C 0.577 -1.944 -0.573
H 2.634 1.966 -0.362
C 0.842 1.884 0.869
H -1.297 0.306 -0.258
C -1.088 -3.597 -0.898
N -2.867 1.361 -1.043
C 2.719 1.227 1.675
H 2.466 0.303 2.195
C -2.549 -2.438 1.203
O -1.252 -1.943 0.888
O 1.027 -0.879 0.117
H 0.197 1.084 1.233
C 0.047 2.891 0.067
C 1.197 -2.526 -1.671
C 1.730 2.356 2.040
H 1.679 0.132 -1.552
H -4.502 0.481 -0.880
C -0.632 -2.509 -0.163

Harmonic vibrations (cm^-1): 16, 33, 52, 58, 70, 91, 116, 126, 159, 165, 180, 187, 232, 238, 244, 291, 309, 328, 348, 355, 385, 397, 476, 492, 506, 556, 565, 585, 616, 622, 678, 748, 774, 805, 819, 832, 881, 896, 908, 916, 920, 943, 952, 962, 988, 1000, 1014, 1060, 1065, 1087, 1116, 1125, 1141, 1153, 1157, 1183, 1189, 1196, 1220, 1230, 1239, 1256, 1262, 1267, 1274, 1288, 1293, 1309, 1312, 1341, 1350, 1356, 1358, 1390, 1417, 1429, 1447, 1481, 1484, 1489, 1494, 1506, 1510, 1511, 1515, 1534, 1604, 1621, 1702, 3010, 3022, 3028, 3038, 3038, 3053, 3059, 3064, 3066, 3081, 3102, 3118, 3119, 3131, 3132, 3171, 3206, 3215, 3842
Zero-point energy: 199.1 kcal/mol
Entropy at 298.15 K (vibrations below 60 cm^-1 counted as 60): 585.5 J/(mol K)
Rotational constants (GHz): 0.459, 0.290, 0.222